Bond dissociation enthalpy by substituent (computed, isolated molecules, 298.15 K, from a machine-learned potential, ±0.7 kcal/mol)

substituent: molecule | product | bond dissociation enthalpy (kcal/mol)
- 2-hydroxyethyl: CS(=O)(=O)C(CCO)c1ccccc1 | CS(=O)(=O)C(CCO)c1c[c]ccc1 + [H] | 111.9
- trimethylsilyl: C[Si](C)(C)C(c1ccccc1)S(C)(=O)=O | C[Si](C)(C)C(c1c[c]ccc1)S(C)(=O)=O + [H] | 112.7
- benzyl: CS(=O)(=O)C(Cc1ccccc1)c1ccccc1 | CS(=O)(=O)C(Cc1ccccc1)c1c[c]ccc1 + [H] | 112.9
- carboxymethyl: CS(=O)(=O)C(CC(=O)O)c1ccccc1 | CS(=O)(=O)C(CC(=O)O)c1c[c]ccc1 + [H] | 112.9
- H: CS(=O)(=O)Cc1ccccc1 | CS(=O)(=O)Cc1c[c]ccc1 + [H] | 112.9
- acetamido: CC(=O)NC(c1ccccc1)S(C)(=O)=O | CC(=O)NC(c1c[c]ccc1)S(C)(=O)=O + [H] | 113.1
- mercapto: CS(=O)(=O)C(S)c1ccccc1 | CS(=O)(=O)C(S)c1c[c]ccc1 + [H] | 113.1